Computed reaction enthalpies from bond strengths (gas phase, 298.15 K, bond dissociation enthalpies in kJ/mol, ±1.8 kJ/mol):

SC1CCCO1 + C (methane) → CC1CCC(S)O1 + [H][H] (hydrogen)
Broken: C-H in SC1CCCO1 396, C-H in C (methane) 438
Formed: C-C in CC1CCC(S)O1 364, H-H in [H][H] (hydrogen) 435
ΔH = 834 - 799 = 35 kJ/mol

[SiH3]C1CCCO1 + N (ammonia) → N[SiH3] + C1CCOC1 (tetrahydrofuran)
Broken: Si-C in [SiH3]C1CCCO1 319, N-H in N (ammonia) 449
Formed: Si-N in N[SiH3] 432, C-H in C1CCOC1 (tetrahydrofuran) 390
ΔH = 768 - 822 = -54 kJ/mol